# Heats of reaction (computed, isolated molecules, 298.15 K, from a machine-learned potential, ±4 kJ/mol)

reaction                                                                                                                    reaction enthalpy (kJ/mol)  ΔG (kJ/mol)
C=CCNS(=O)(=O)c1cccc(N(C)C)c1 + O (water) ⇌ CC(O)CNS(=O)(=O)c1cccc(N(C)C)c1                                                 -58.1                       -9.7
C=CCNS(=O)(=O)c1cccc(N(C)C)c1 + Br (hydrogen bromide) ⇌ CN(C)c1cccc(S(=O)(=O)NCCCBr)c1                                      -77.2                       -27.8
C=CCNS(=O)(=O)c1cccc(N(C)C)c1 + ClCl (chlorine) ⇌ C=CCNS(=O)(=O)c1cccc(N(C)CCl)c1 + Cl (hydrogen chloride)                  -137.4                      -133.1
C=CCNS(=O)(=O)c1cccc(N(C)C)c1 + O (water) ⇌ CN(C)c1cccc(S(=O)(=O)NCCCO)c1                                                   -43.2                       6.2
C=CCNS(=O)(=O)c1cccc(N(C)C)c1 + C=CC=C (1,3-butadiene) ⇌ CN(C)c1cccc(S(=O)(=O)NCC2CC=CCC2)c1                                -169.4                      -104.8
C=CCNS(=O)(=O)c1cccc(N(C)C)c1 + Cl (hydrogen chloride) ⇌ CC(Cl)CNS(=O)(=O)c1cccc(N(C)C)c1                                   -79.0                       -31.4
C=CCNS(=O)(=O)c1cccc(N(C)C)c1 + O[N+](=O)[O-] (nitric acid) ⇌ C=CCNS(=O)(=O)c1cccc(N(C)C)c1[N+](=O)[O-] + O (water)         -87.2                       -78.0
C=CCNS(=O)(=O)c1cccc(N(C)C)c1 + O[N+](=O)[O-] (nitric acid) ⇌ C=CCNS(=O)(=O)c1cc(N(C)C)cc([N+](=O)[O-])c1 + O (water)       -122.3                      -115.8
C=CCNS(=O)(=O)c1cccc(NC(C)=O)c1 + ClCl (chlorine) ⇌ C=CCNS(=O)(=O)c1cccc(NC(C)=O)c1Cl + Cl (hydrogen chloride)              -113.0                      -109.0
C=CCNS(=O)(=O)c1cccc(NC(C)=O)c1 + Cl (hydrogen chloride) ⇌ CC(=O)Nc1cccc(S(=O)(=O)NCC(C)Cl)c1                               -78.2                       -30.4
C=CCNS(=O)(=O)c1cccc(NC(C)=O)c1 + O (water) ⇌ CC(=O)Nc1cccc(S(=O)(=O)NCC(C)O)c1                                             -59.1                       -10.6
C=CCNS(=O)(=O)c1cccc(NC(C)=O)c1 + C=CC=C (1,3-butadiene) ⇌ CC(=O)Nc1cccc(S(=O)(=O)NCC2CC=CCC2)c1                            -169.9                      -105.3
C=CCNS(=O)(=O)c1cccc(NC(C)=O)c1 + ClCl (chlorine) ⇌ C=CCNS(=O)(=O)c1ccc(Cl)c(NC(C)=O)c1 + Cl (hydrogen chloride)            -123.8                      -120.6
C=CCNS(=O)(=O)c1cccc(NC(C)=O)c1 + O[N+](=O)[O-] (nitric acid) ⇌ C=CCNS(=O)(=O)c1cc(NC(C)=O)ccc1[N+](=O)[O-] + O (water)     -106.1                      -97.8
C=CCNS(=O)(=O)c1cccc(NC(C)=O)c1 + [H][H] (hydrogen) ⇌ CCCNS(=O)(=O)c1cccc(NC(C)=O)c1                                        -128.6                      -92.9
C=CCNS(=O)(=O)c1cccc(NC(C)=O)c1 + Br (hydrogen bromide) ⇌ CC(=O)Nc1cccc(S(=O)(=O)NCC(C)Br)c1                                -88.9                       -39.4
C=CCNS(=O)(=O)c1cccc(OC)c1 + Cl (hydrogen chloride) ⇌ COc1cccc(S(=O)(=O)NCCCCl)c1                                           -65.0                       -17.9
C=CCNS(=O)(=O)c1cccc(OC)c1 + O (water) ⇌ COc1cccc(S(=O)(=O)NCC(C)O)c1                                                       -61.8                       -9.7
C=CCNS(=O)(=O)c1cccc(OC)c1 + [H][H] (hydrogen) ⇌ CCCNS(=O)(=O)c1cccc(OC)c1                                                  -128.6                      -92.9
C=CCNS(=O)(=O)c1cccc(OC)c1 + BrBr (bromine) ⇌ COc1cccc(S(=O)(=O)NCC(Br)CBr)c1                                               -119.9                      -66.9
C=CCNS(=O)(=O)c1cccc(OC)c1 + ClCl (chlorine) ⇌ C=CCNS(=O)(=O)c1cccc(OC)c1Cl + Cl (hydrogen chloride)                        -102.7                      -99.1
C=CCNS(=O)(=O)c1cccc(OC)c1 + ClCl (chlorine) ⇌ C=CCNS(=O)(=O)c1cccc(OCCl)c1 + Cl (hydrogen chloride)                        -126.2                      -122.3
C=CCNS(=O)(=O)c1cccc(OC)c1 + O[N+](=O)[O-] (nitric acid) ⇌ C=CCNS(=O)(=O)c1cc(OC)cc([N+](=O)[O-])c1 + O (water)             -118.6                      -112.0
C=CCNS(=O)(=O)c1cccc(OC)c1 + Cl (hydrogen chloride) ⇌ COc1cccc(S(=O)(=O)NCC(C)Cl)c1                                         -77.9                       -30.4
C=CCNS(=O)(=O)c1cccc(S)c1 + C (methane) ⇌ C=C (ethylene) + CCNS(=O)(=O)c1cccc(S)c1                                          18.2                        13.7
C=CCNS(=O)(=O)c1cccc(S)c1 + C (methane) ⇌ C=CC (propene) + CNS(=O)(=O)c1cccc(S)c1                                           15.2                        5.4
C=CCNS(=O)(=O)c1cccc(S)c1 + O (water) ⇌ CC(O)CNS(=O)(=O)c1cccc(S)c1                                                         -59.6                       -11.7
C=CCNS(=O)(=O)c1cccc(S)c1 + Br (hydrogen bromide) ⇌ O=S(=O)(NCCCBr)c1cccc(S)c1                                              -76.5                       -27.0
C=CCNS(=O)(=O)c1cccc(S)c1 + [H][H] (hydrogen) ⇌ CCCNS(=O)(=O)c1cccc(S)c1                                                    -129.0                      -92.4
C=CCNS(=O)(=O)c1cccc(S)c1 + ClCl (chlorine) ⇌ C=CCNS(=O)(=O)c1cc(S)cc(Cl)c1 + Cl (hydrogen chloride)                        -118.3                      -115.5
C=CCNS(=O)(=O)c1cccc(S)c1 + ClCl (chlorine) ⇌ C=CC(Cl)NS(=O)(=O)c1cccc(S)c1 + Cl (hydrogen chloride)                        -129.1                      -123.9
C=CCNS(=O)(=O)c1cccc(S)c1 + Br (hydrogen bromide) ⇌ CC(Br)CNS(=O)(=O)c1cccc(S)c1                                            -85.0                       -36.8
C=CCNS(=O)(=O)c1cccc([N+](=O)[O-])c1 + O (water) ⇌ O=[N+]([O-])c1cccc(S(=O)(=O)NCCCO)c1                                     -49.3                       1.7
C=CCNS(=O)(=O)c1cccc([N+](=O)[O-])c1 + [H][H] (hydrogen) ⇌ CCCNS(=O)(=O)c1cccc([N+](=O)[O-])c1                              -129.3                      -93.6
C=CCNS(=O)(=O)c1cccc([N+](=O)[O-])c1 + ClCl (chlorine) ⇌ C=CC(Cl)NS(=O)(=O)c1cccc([N+](=O)[O-])c1 + Cl (hydrogen chloride)  -128.7                      -123.3
C=CCNS(=O)(=O)c1cccc([N+](=O)[O-])c1 + Cl (hydrogen chloride) ⇌ CC(Cl)CNS(=O)(=O)c1cccc([N+](=O)[O-])c1                     -78.4                       -31.4
C=CCNS(=O)(=O)c1cccc([N+](=O)[O-])c1 + BrBr (bromine) ⇌ O=[N+]([O-])c1cccc(S(=O)(=O)NCC(Br)CBr)c1                           -125.3                      -71.7
C=CCNS(=O)(=O)c1cccc([N+](=O)[O-])c1 + Cl (hydrogen chloride) ⇌ O=[N+]([O-])c1cccc(S(=O)(=O)NCCCCl)c1                       -66.9                       -18.9
C=CCNS(=O)(=O)c1cccc([N+](=O)[O-])c1 + ClCl (chlorine) ⇌ C=CCNS(=O)(=O)c1ccc(Cl)c([N+](=O)[O-])c1 + Cl (hydrogen chloride)  -91.5                       -89.4
C=CCNS(=O)(=O)c1cccc([N+](=O)[O-])c1 + C (methane) ⇌ C=C (ethylene) + CCNS(=O)(=O)c1cccc([N+](=O)[O-])c1                    18.4                        13.7
C=Cc1cccc(S(=O)(=O)NCC#N)c1 + Cl (hydrogen chloride) ⇌ CC(Cl)c1cccc(S(=O)(=O)NCC#N)c1                                       -60.2                       -13.7
C=Cc1cccc(S(=O)(=O)NCC#N)c1 + O[N+](=O)[O-] (nitric acid) ⇌ C=Cc1cc([N+](=O)[O-])cc(S(=O)(=O)NCC#N)c1 + O (water)           -118.1                      -111.2
C=Cc1cccc(S(=O)(=O)NCC#N)c1 + Br (hydrogen bromide) ⇌ N#CCNS(=O)(=O)c1cccc(CCBr)c1                                          -66.6                       -20.8
C=Cc1cccc(S(=O)(=O)NCC#N)c1 + O[N+](=O)[O-] (nitric acid) ⇌ C=Cc1cc(S(=O)(=O)NCC#N)ccc1[N+](=O)[O-] + O (water)             -101.6                      -94.3
C=Cc1cccc(S(=O)(=O)NCC#N)c1 + ClCl (chlorine) ⇌ C=Cc1cc(Cl)cc(S(=O)(=O)NCC#N)c1 + Cl (hydrogen chloride)                    -118.9                      -116.1
C=Cc1cccc(S(=O)(=O)NCC#N)c1 + BrBr (bromine) ⇌ N#CCNS(=O)(=O)c1cccc(C(Br)CBr)c1                                             -105.1                      -54.5
C=Cc1cccc(S(=O)(=O)NCC#N)c1 + Br (hydrogen bromide) ⇌ CC(Br)c1cccc(S(=O)(=O)NCC#N)c1                                        -70.3                       -22.9
C=Cc1cccc(S(=O)(=O)NCC#N)c1 + C=CC=C (1,3-butadiene) ⇌ N#CCNS(=O)(=O)c1cccc(C2CC=CCC2)c1                                    -153.5                      -91.0
C=Cc1cccc(S(=O)(=O)NCC(=O)O)c1 + Cl (hydrogen chloride) ⇌ CC(Cl)c1cccc(S(=O)(=O)NCC(=O)O)c1                                 -58.3                       -11.9
C=Cc1cccc(S(=O)(=O)NCC(=O)O)c1 + BrBr (bromine) ⇌ O=C(O)CNS(=O)(=O)c1cccc(C(Br)CBr)c1                                       -112.8                      -61.4
C=Cc1cccc(S(=O)(=O)NCC(=O)O)c1 + ClCl (chlorine) ⇌ C=Cc1cccc(S(=O)(=O)NC(Cl)C(=O)O)c1 + Cl (hydrogen chloride)              -104.1                      -100.6
C=Cc1cccc(S(=O)(=O)NCC(=O)O)c1 + O (water) ⇌ O=C(O)CNS(=O)(=O)c1cccc(CCO)c1                                                 -28.1                       18.0
C=Cc1cccc(S(=O)(=O)NCC(=O)O)c1 + Cl (hydrogen chloride) ⇌ O=C(O)CNS(=O)(=O)c1cccc(CCCl)c1                                   -51.1                       -4.9
C=Cc1cccc(S(=O)(=O)NCC(=O)O)c1 + CO (methanol) ⇌ C=Cc1cccc(S(=O)(=O)NCC(=O)OC)c1 + O (water)                                -23.7                       -17.6
C=Cc1cccc(S(=O)(=O)NCC(=O)O)c1 + ClCl (chlorine) ⇌ C=Cc1ccc(Cl)c(S(=O)(=O)NCC(=O)O)c1 + Cl (hydrogen chloride)              -110.1                      -106.5
C=Cc1cccc(S(=O)(=O)NCC(=O)O)c1 + Br (hydrogen bromide) ⇌ O=C(O)CNS(=O)(=O)c1cccc(CCBr)c1                                    -74.7                       -24.3
C=Cc1cccc(S(=O)(=O)NCC(C)C)c1 + Cl (hydrogen chloride) ⇌ CC(C)CNS(=O)(=O)c1cccc(CCCl)c1                                     -54.8                       -7.7
C=Cc1cccc(S(=O)(=O)NCC(C)C)c1 + Br (hydrogen bromide) ⇌ CC(C)CNS(=O)(=O)c1cccc(C(C)Br)c1                                    -70.0                       -22.3
C=Cc1cccc(S(=O)(=O)NCC(C)C)c1 + C (methane) ⇌ C=Cc1cccc(S(=O)(=O)NCCC)c1 + CC (ethane)                                      19.9                        14.7
C=Cc1cccc(S(=O)(=O)NCC(C)C)c1 + [H][H] (hydrogen) ⇌ CCc1cccc(S(=O)(=O)NCC(C)C)c1                                            -118.7                      -82.6
C=Cc1cccc(S(=O)(=O)NCC(C)C)c1 + ClCl (chlorine) ⇌ C=Cc1cccc(S(=O)(=O)NCC(C)C)c1Cl + Cl (hydrogen chloride)                  -108.1                      -102.8
C=Cc1cccc(S(=O)(=O)NCC(C)C)c1 + ClCl (chlorine) ⇌ C=Cc1cccc(S(=O)(=O)NCC(C)(C)Cl)c1 + Cl (hydrogen chloride)                -142.4                      -136.7
C=Cc1cccc(S(=O)(=O)NCC(C)C)c1 + O[N+](=O)[O-] (nitric acid) ⇌ C=Cc1cc(S(=O)(=O)NCC(C)C)ccc1[N+](=O)[O-] + O (water)         -104.6                      -96.2
C=Cc1cccc(S(=O)(=O)NCC(C)C)c1 + ClCl (chlorine) ⇌ C=Cc1cccc(S(=O)(=O)NC(Cl)C(C)C)c1 + Cl (hydrogen chloride)                -135.4                      -130.5
C=Cc1cccc(S(=O)(=O)NCC(N)=O)c1 + C (methane) ⇌ C=C (ethylene) + Cc1cccc(S(=O)(=O)NCC(N)=O)c1                                28.8                        20.2
C=Cc1cccc(S(=O)(=O)NCC(N)=O)c1 + O[N+](=O)[O-] (nitric acid) ⇌ C=Cc1cc([N+](=O)[O-])cc(S(=O)(=O)NCC(N)=O)c1 + O (water)     -123.2                      -117.7
C=Cc1cccc(S(=O)(=O)NCC(N)=O)c1 + Br (hydrogen bromide) ⇌ CC(Br)c1cccc(S(=O)(=O)NCC(N)=O)c1                                  -71.6                       -22.8
C=Cc1cccc(S(=O)(=O)NCC(N)=O)c1 + O (water) ⇌ C=Cc1cccc(S(=O)(=O)NCC(=O)O)c1 + N (ammonia)                                   8.9                         8.1
C=Cc1cccc(S(=O)(=O)NCC(N)=O)c1 + O[N+](=O)[O-] (nitric acid) ⇌ C=Cc1cc(S(=O)(=O)NCC(N)=O)ccc1[N+](=O)[O-] + O (water)       -105.2                      -100.2
C=Cc1cccc(S(=O)(=O)NCC(N)=O)c1 + ClCl (chlorine) ⇌ C=Cc1cccc(S(=O)(=O)NC(Cl)C(N)=O)c1 + Cl (hydrogen chloride)              -117.4                      -116.5
C=Cc1cccc(S(=O)(=O)NCC(N)=O)c1 + C=CC=C (1,3-butadiene) ⇌ NC(=O)CNS(=O)(=O)c1cccc(C2CC=CCC2)c1                              -158.7                      -96.4
C=Cc1cccc(S(=O)(=O)NCC(N)=O)c1 + Cl (hydrogen chloride) ⇌ CC(Cl)c1cccc(S(=O)(=O)NCC(N)=O)c1                                 -54.8                       -10.8
C=Cc1cccc(S(=O)(=O)NCC)c1 + ClCl (chlorine) ⇌ C=Cc1cccc(S(=O)(=O)NC(C)Cl)c1 + Cl (hydrogen chloride)                        -134.9                      -129.7
C=Cc1cccc(S(=O)(=O)NCC)c1 + Cl (hydrogen chloride) ⇌ CCNS(=O)(=O)c1cccc(C(C)Cl)c1                                           -60.0                       -13.5
C=Cc1cccc(S(=O)(=O)NCC)c1 + O[N+](=O)[O-] (nitric acid) ⇌ C=Cc1ccc([N+](=O)[O-])c(S(=O)(=O)NCC)c1 + O (water)               -104.6                      -97.1
C=Cc1cccc(S(=O)(=O)NCC)c1 + C (methane) ⇌ C=C (ethylene) + CCNS(=O)(=O)c1cccc(C)c1                                          28.2                        22.0
C=Cc1cccc(S(=O)(=O)NCC)c1 + Br (hydrogen bromide) ⇌ CCNS(=O)(=O)c1cccc(C(C)Br)c1                                            -69.7                       -22.3
C=Cc1cccc(S(=O)(=O)NCC)c1 + ClCl (chlorine) ⇌ C=Cc1cccc(S(=O)(=O)NCCCl)c1 + Cl (hydrogen chloride)                          -119.6                      -115.0
C=Cc1cccc(S(=O)(=O)NCC)c1 + Br (hydrogen bromide) ⇌ CCNS(=O)(=O)c1cccc(CCBr)c1                                              -63.7                       -15.9
C=Cc1cccc(S(=O)(=O)NCC)c1 + [H][H] (hydrogen) ⇌ CCNS(=O)(=O)c1cccc(CC)c1                                                    -119.2                      -83.0
C=Cc1cccc(S(=O)(=O)NCC=O)c1 + O (water) ⇌ C=Cc1cccc(S(=O)(=O)NCC(O)O)c1                                                     -41.5                       8.5
C=Cc1cccc(S(=O)(=O)NCC=O)c1 + O[N+](=O)[O-] (nitric acid) ⇌ C=Cc1cc(S(=O)(=O)NCC=O)ccc1[N+](=O)[O-] + O (water)             -101.3                      -94.2
C=Cc1cccc(S(=O)(=O)NCC=O)c1 + ClCl (chlorine) ⇌ C=Cc1cc(Cl)cc(S(=O)(=O)NCC=O)c1 + Cl (hydrogen chloride)                    -118.7                      -115.7
C=Cc1cccc(S(=O)(=O)NCC=O)c1 + Br (hydrogen bromide) ⇌ O=CCNS(=O)(=O)c1cccc(CCBr)c1                                          -62.6                       -14.9
C=Cc1cccc(S(=O)(=O)NCC=O)c1 + CN (methylamine) ⇌ C=Cc1cccc(S(=O)(=O)NCC=NC)c1 + O (water)                                   -3.5                        3.1
C=Cc1cccc(S(=O)(=O)NCC=O)c1 + C#N (hydrogen cyanide) ⇌ C=Cc1cccc(S(=O)(=O)NCC(O)C#N)c1                                      -61.3                       -12.3
C=Cc1cccc(S(=O)(=O)NCC=O)c1 + C=CC=C (1,3-butadiene) ⇌ O=CCNS(=O)(=O)c1cccc(C2CC=CCC2)c1                                    -159.4                      -95.2
C=Cc1cccc(S(=O)(=O)NCC=O)c1 + ClCl (chlorine) ⇌ C=Cc1cccc(S(=O)(=O)NC(Cl)C=O)c1 + Cl (hydrogen chloride)                    -120.9                      -117.6
C=Cc1cccc(S(=O)(=O)NCCC)c1 + O[N+](=O)[O-] (nitric acid) ⇌ C=Cc1ccc([N+](=O)[O-])c(S(=O)(=O)NCCC)c1 + O (water)             -105.2                      -97.1
C=Cc1cccc(S(=O)(=O)NCCC)c1 + O (water) ⇌ CCCNS(=O)(=O)c1cccc(CCO)c1                                                         -30.6                       16.4
C=Cc1cccc(S(=O)(=O)NCCC)c1 + ClCl (chlorine) ⇌ C=Cc1ccc(Cl)c(S(=O)(=O)NCCC)c1 + Cl (hydrogen chloride)                      -113.1                      -107.9
C=Cc1cccc(S(=O)(=O)NCCC)c1 + ClCl (chlorine) ⇌ C=Cc1cccc(S(=O)(=O)NCC(C)Cl)c1 + Cl (hydrogen chloride)                      -134.8                      -129.8
C=Cc1cccc(S(=O)(=O)NCCC)c1 + Br (hydrogen bromide) ⇌ CCCNS(=O)(=O)c1cccc(CCBr)c1                                            -63.8                       -15.5
C=Cc1cccc(S(=O)(=O)NCCC)c1 + ClCl (chlorine) ⇌ C=Cc1cccc(S(=O)(=O)NCCCCl)c1 + Cl (hydrogen chloride)                        -122.2                      -116.9
C=Cc1cccc(S(=O)(=O)NCCC)c1 + ClCl (chlorine) ⇌ C=Cc1cccc(S(=O)(=O)NCCC)c1Cl + Cl (hydrogen chloride)                        -108.4                      -104.4
C=Cc1cccc(S(=O)(=O)NCCC)c1 + Br (hydrogen bromide) ⇌ CCCNS(=O)(=O)c1cccc(C(C)Br)c1                                          -70.2                       -22.7